Bond strengths, calculated (gas phase, 298.15 K, ±0.6 kcal/mol)

COC(=O)c1ccnc(SC)n1:

bond,radicals formed,bond dissociation enthalpy (kcal/mol)
C-S,COC(=O)c1ccnc([S])n1 + [CH3],77.7
C-S,COC(=O)c1ccn[c]n1 + C[S],87.2
C-O,[CH3] + CSc1nccc(C([O])=O)n1,88.6
C-H,[CH2]Sc1nccc(C(=O)OC)n1 + [H],95.0
C-C,CO[C]=O + CSc1n[c]ccn1,98.6
C-H,[CH2]OC(=O)c1ccnc(SC)n1 + [H],99.4
C-O,C[O] + CSc1nccc([C]=O)n1,101.6
C-H,COC(=O)c1c[c]nc(SC)n1 + [H],107.1
C-H,COC(=O)c1[c]cnc(SC)n1 + [H],116.6

COC(=O)c1ccnc([N+](=O)[O-])n1:

bond,radicals formed,bond dissociation enthalpy (kcal/mol)
C-N,COC(=O)c1ccn[c]n1 + O=[N+][O-],63.1
C-O,[CH3] + [O]C(=O)c1ccnc([N+](=O)[O-])n1,90.7
C-C,CO[C]=O + O=[N+]([O-])c1n[c]ccn1,99.4
C-H,[CH2]OC(=O)c1ccnc([N+](=O)[O-])n1 + [H],99.7
C-O,C[O] + O=[C]c1ccnc([N+](=O)[O-])n1,102.8
C-H,COC(=O)c1c[c]nc([N+](=O)[O-])n1 + [H],108.8
C-H,COC(=O)c1[c]cnc([N+](=O)[O-])n1 + [H],117.3

COC(=O)c1nccc(-c2ccccc2)n1:

bond,radicals formed,bond dissociation enthalpy (kcal/mol)
C-O,[CH3] + [O]C(=O)c1nccc(-c2ccccc2)n1,86.0
C-C,CO[C]=O + [c]1nccc(-c2ccccc2)n1,97.6
C-O,C[O] + O=[C]c1nccc(-c2ccccc2)n1,98.7
C-H,[CH2]OC(=O)c1nccc(-c2ccccc2)n1 + [H],99.0
C-H,COC(=O)c1n[c]cc(-c2ccccc2)n1 + [H],107.1
C-H,COC(=O)c1nccc(-c2[c]cccc2)n1 + [H],111.5
C-H,COC(=O)c1nccc(-c2c[c]ccc2)n1 + [H],112.8
C-H,COC(=O)c1nccc(-c2cc[c]cc2)n1 + [H],112.9
C-H,COC(=O)c1nc[c]c(-c2ccccc2)n1 + [H],113.1
C-C,COC(=O)c1n[c]ccn1 + [c]1ccccc1,114.8

COC(=O)c1nccc(Br)n1:

bond,radicals formed,bond dissociation enthalpy (kcal/mol)
C-Br,COC(=O)c1n[c]ccn1 + [Br],76.3
C-O,[CH3] + [O]C(=O)c1nccc(Br)n1,87.0
C-C,CO[C]=O + Brc1ccn[c]n1,97.7
C-O,C[O] + O=[C]c1nccc(Br)n1,98.9
C-H,[CH2]OC(=O)c1nccc(Br)n1 + [H],99.2
C-H,COC(=O)c1n[c]cc(Br)n1 + [H],107.4
C-H,COC(=O)c1nc[c]c(Br)n1 + [H],115.8

COC(=O)c1nccc(C#N)n1:

bond,radicals formed,bond dissociation enthalpy (kcal/mol)
C-O,[CH3] + N#Cc1ccnc(C([O])=O)n1,87.7
C-C,CO[C]=O + N#Cc1ccn[c]n1,97.8
C-O,C[O] + N#Cc1ccnc([C]=O)n1,99.2
C-H,[CH2]OC(=O)c1nccc(C#N)n1 + [H],99.4
C-H,COC(=O)c1n[c]cc(C#N)n1 + [H],107.6
C-H,COC(=O)c1nc[c]c(C#N)n1 + [H],116.1
C-C,COC(=O)c1n[c]ccn1 + [C]#N,122.7

COC(=O)c1nccc(C(C)(C)C)n1:

bond,radicals formed,bond dissociation enthalpy (kcal/mol)
C-C,COC(=O)c1nccc([C](C)C)n1 + [CH3],76.1
C-O,[CH3] + CC(C)(C)c1ccnc(C([O])=O)n1,85.9
C-C,COC(=O)c1n[c]ccn1 + C[C](C)C,97.3
C-C,CO[C]=O + CC(C)(C)c1ccn[c]n1,97.5
C-O,C[O] + CC(C)(C)c1ccnc([C]=O)n1,98.7
C-H,[CH2]OC(=O)c1nccc(C(C)(C)C)n1 + [H],99.0
C-H,[CH2]C(C)(C)c1ccnc(C(=O)OC)n1 + [H],102.4
C-H,COC(=O)c1n[c]cc(C(C)(C)C)n1 + [H],106.7
C-H,COC(=O)c1nc[c]c(C(C)(C)C)n1 + [H],113.4

COC(=O)c1nccc(C(F)(F)F)n1:

bond,radicals formed,bond dissociation enthalpy (kcal/mol)
C-O,[CH3] + [O]C(=O)c1nccc(C(F)(F)F)n1,87.4
C-C,CO[C]=O + FC(F)(F)c1ccn[c]n1,97.9
C-O,C[O] + O=[C]c1nccc(C(F)(F)F)n1,99.1
C-H,[CH2]OC(=O)c1nccc(C(F)(F)F)n1 + [H],99.3
C-C,COC(=O)c1n[c]ccn1 + F[C](F)F,101.8
C-H,COC(=O)c1n[c]cc(C(F)(F)F)n1 + [H],107.5
C-H,COC(=O)c1nc[c]c(C(F)(F)F)n1 + [H],116.1
C-F,COC(=O)c1nccc([C](F)F)n1 + [F],117.6

COC(=O)c1nccc(CN)n1:

bond,radicals formed,bond dissociation enthalpy (kcal/mol)
C-H,COC(=O)c1nccc([CH]N)n1 + [H],74.4
C-N,[CH2]c1ccnc(C(=O)OC)n1 + [NH2],76.3
C-O,[CH3] + NCc1ccnc(C([O])=O)n1,85.8
C-C,COC(=O)c1n[c]ccn1 + [CH2]N,92.9
C-C,CO[C]=O + NCc1ccn[c]n1,97.5
C-O,C[O] + NCc1ccnc([C]=O)n1,99.0
C-H,[CH2]OC(=O)c1nccc(CN)n1 + [H],99.0
N-H,COC(=O)c1nccc(C[NH])n1 + [H],99.6
C-H,COC(=O)c1n[c]cc(CN)n1 + [H],106.9
C-H,COC(=O)c1nc[c]c(CN)n1 + [H],114.3